A molecule relaxed and distorted, computed positions (Å). Atoms in the order of the SMILES, hydrogens last

# O=NO/C=C\Cc1ccccc1

Relaxed:
atom	x (Å)	y (Å)	z (Å)
O1	-0.610	5.006	1.277
N2	-0.765	4.471	0.255
O3	-0.047	3.212	0.228
C4	-0.242	2.594	-0.989
C5	0.307	1.415	-1.257
C6	1.155	0.618	-0.311
C7	0.500	-0.693	0.053
C8	1.057	-1.910	-0.331
C9	0.438	-3.112	0.000
C10	-0.747	-3.108	0.724
C11	-1.312	-1.896	1.114
C12	-0.692	-0.700	0.778
H13	-0.866	3.147	-1.677
H14	0.095	0.990	-2.229
H15	2.123	0.416	-0.772
H16	1.340	1.201	0.590
H17	1.982	-1.917	-0.892
H18	0.883	-4.049	-0.307
H19	-1.228	-4.040	0.986
H20	-2.233	-1.885	1.680
H21	-1.135	0.242	1.078

1610 meV higher:
atom	x (Å)	y (Å)	z (Å)
O1	-0.614	4.961	1.297
N2	-0.759	4.472	0.316
O3	-0.042	3.239	0.202
C4	-0.194	2.638	-0.950
C5	0.355	1.387	-1.298
C6	1.160	0.660	-0.374
C7	0.512	-0.655	0.035
C8	1.071	-1.939	-0.313
C9	0.375	-3.086	0.034
C10	-0.738	-3.181	0.707
C11	-1.358	-1.880	1.071
C12	-0.654	-0.655	0.757
H13	-0.896	3.207	-1.669
H14	0.078	1.014	-2.204
H15	2.123	0.428	-0.749
H16	1.373	1.221	0.646
H17	1.991	-1.923	-0.931
H18	0.869	-4.041	-0.326
H19	-1.244	-4.040	0.942
H20	-2.256	-1.934	1.652
H21	-1.078	0.266	1.089